**Reaction thermochemistry (calculated, isolated molecules, 298.15 K, from a machine-learned potential, ±0.6 kcal/mol)**

reaction,type,heat of reaction (kcal/mol),ΔG (kcal/mol)
N#CCC1CC(=O)NC1=O + methane (C) → hydrogen cyanide (C#N) + CCC1CC(=O)NC1=O,exchange of groups with methane,7.7,7.2
NCCOC(=O)CCF + methane (C) → CC(=O)OCCN + CCF,exchange of groups with methane,1.3,-1.8